**Bond dissociation enthalpy by substituent (computed, isolated molecules, 298.15 K, ±0.03 eV)**

| substituent | molecule | product | bond dissociation enthalpy (eV) |
| --- | --- | --- | --- |
| tert-butyl | CC(C)(C)c1ccc2ccc(S(C)(=O)=O)cc2n1 | CC(C)(C)c1ccc2c[c]c(S(C)(=O)=O)cc2n1 + [H] | 4.975 |
| aminomethyl | CS(=O)(=O)c1ccc2ccc(CN)nc2c1 | CS(=O)(=O)c1[c]cc2ccc(CN)nc2c1 + [H] | 4.976 |
| formyl | CS(=O)(=O)c1ccc2ccc(C=O)nc2c1 | CS(=O)(=O)c1[c]cc2ccc(C=O)nc2c1 + [H] | 4.978 |
| isopropyl | CC(C)c1ccc2ccc(S(C)(=O)=O)cc2n1 | CC(C)c1ccc2c[c]c(S(C)(=O)=O)cc2n1 + [H] | 4.978 |
| cyclopropyl | CS(=O)(=O)c1ccc2ccc(C3CC3)nc2c1 | CS(=O)(=O)c1[c]cc2ccc(C3CC3)nc2c1 + [H] | 4.978 |
| acetamido | CC(=O)Nc1ccc2ccc(S(C)(=O)=O)cc2n1 | CC(=O)Nc1ccc2c[c]c(S(C)(=O)=O)cc2n1 + [H] | 4.981 |
| hydroxymethyl | CS(=O)(=O)c1ccc2ccc(CO)nc2c1 | CS(=O)(=O)c1[c]cc2ccc(CO)nc2c1 + [H] | 4.982 |
| mercapto | CS(=O)(=O)c1ccc2ccc(S)nc2c1 | CS(=O)(=O)c1[c]cc2ccc(S)nc2c1 + [H] | 4.983 |
| methoxy | COc1ccc2ccc(S(C)(=O)=O)cc2n1 | COc1ccc2c[c]c(S(C)(=O)=O)cc2n1 + [H] | 4.984 |
| dimethylamino | CN(C)c1ccc2ccc(S(C)(=O)=O)cc2n1 | CN(C)c1ccc2c[c]c(S(C)(=O)=O)cc2n1 + [H] | 4.984 |
| nitro | CS(=O)(=O)c1ccc2ccc([N+](=O)[O-])nc2c1 | CS(=O)(=O)c1[c]cc2ccc([N+](=O)[O-])nc2c1 + [H] | 4.985 |
| hydroxy | CS(=O)(=O)c1ccc2ccc(O)nc2c1 | CS(=O)(=O)c1[c]cc2ccc(O)nc2c1 + [H] | 4.987 |

| substituent | molecule | product | bond dissociation enthalpy (eV) |
| --- | --- | --- | --- |
| tert-butyl | CC(C)(C)C(NC(=O)c1ccccc1)[N+](=O)[O-] | CC(C)(C)C(NC(=O)c1c[c]ccc1)[N+](=O)[O-] + [H] | 4.899 |
| dimethylamino | CN(C)C(NC(=O)c1ccccc1)[N+](=O)[O-] | CN(C)C(NC(=O)c1c[c]ccc1)[N+](=O)[O-] + [H] | 4.901 |
| ethyl | CCC(NC(=O)c1ccccc1)[N+](=O)[O-] | CCC(NC(=O)c1c[c]ccc1)[N+](=O)[O-] + [H] | 4.902 |
| methyl | CC(NC(=O)c1ccccc1)[N+](=O)[O-] | CC(NC(=O)c1c[c]ccc1)[N+](=O)[O-] + [H] | 4.903 |
| methoxycarbonyl | COC(=O)C(NC(=O)c1ccccc1)[N+](=O)[O-] | COC(=O)C(NC(=O)c1c[c]ccc1)[N+](=O)[O-] + [H] | 4.905 |
| methylthio | CSC(NC(=O)c1ccccc1)[N+](=O)[O-] | CSC(NC(=O)c1c[c]ccc1)[N+](=O)[O-] + [H] | 4.905 |
| acetoxy | CC(=O)OC(NC(=O)c1ccccc1)[N+](=O)[O-] | CC(=O)OC(NC(=O)c1c[c]ccc1)[N+](=O)[O-] + [H] | 4.909 |
| carboxy | O=C(NC(C(=O)O)[N+](=O)[O-])c1ccccc1 | O=C(NC(C(=O)O)[N+](=O)[O-])c1c[c]ccc1 + [H] | 4.909 |
| methylsulfonyl | CS(=O)(=O)C(NC(=O)c1ccccc1)[N+](=O)[O-] | CS(=O)(=O)C(NC(=O)c1c[c]ccc1)[N+](=O)[O-] + [H] | 4.910 |
| bromo | O=C(NC(Br)[N+](=O)[O-])c1ccccc1 | O=C(NC(Br)[N+](=O)[O-])c1c[c]ccc1 + [H] | 4.910 |
| fluoro | O=C(NC(F)[N+](=O)[O-])c1ccccc1 | O=C(NC(F)[N+](=O)[O-])c1c[c]ccc1 + [H] | 4.911 |
| hydroxy | O=C(NC(O)[N+](=O)[O-])c1ccccc1 | O=C(NC(O)[N+](=O)[O-])c1c[c]ccc1 + [H] | 4.912 |